Computed electron affinities of radicals (gas phase, 298.15 K, ±0.5 kcal/mol)

{"radical": "CCC[N]C(=O)C(CN)CO", "anion": "CCC[N-]C(=O)C(CN)CO", "electron_affinity_kcal_per_mol": 73.0}
{"radical": "CCCNC(=O)[C](CN)CO", "anion": "CCCNC(=O)[C-](CN)CO", "electron_affinity_kcal_per_mol": 40.1}
{"radical": "CCCNC(=O)C(CN)C[O]", "anion": "CCCNC(=O)C(CN)C[O-]", "electron_affinity_kcal_per_mol": 65.8}